**Computed electron affinities of radicals (isolated molecules, 298.15 K, ±2 kJ/mol)**

radical: anion; electron affinity (kJ/mol)
[CH2]S(=O)(=O)Oc1ncccc1O: [CH2-]S(=O)(=O)Oc1ncccc1O; 294
CS(=O)(=O)Oc1ncccc1[O]: CS(=O)(=O)Oc1ncccc1[O-]; 309